# Computed reaction thermochemistry (gas phase, 298.15 K, machine-learned potential, ±0.5 kcal/mol)

reaction: type | reaction enthalpy (kcal/mol)
CC(C)C(C)F + ClCl -> CC(F)C(C)CCl + Cl: chlorination of a saturated carbon | -28.6
CC(C)C(C)F + ClCl -> CC(F)C(C)(C)Cl + Cl: chlorination of a saturated carbon | -32.3
CC(C)C(C)F + C -> CC(C)C + CCF: exchange of groups with methane | 6.6
CC(C)C(C)F + C -> CC + CCC(C)F: exchange of groups with methane | 3.7